Vibrations, calculated (isolated molecules, harmonic)

**COC(=O)CSC[N+](=O)[O-], C4H7NO4S**

Harmonic vibrations (cm^-1): 16, 40, 58, 130, 157, 159, 192, 218, 262, 328, 396, 473, 569, 606, 690, 726, 787, 824, 890, 903, 925, 979, 1036, 1186, 1195, 1213, 1220, 1232, 1293, 1349, 1401, 1438, 1458, 1480, 1498, 1508, 1610, 1798, 3070, 3077, 3115, 3131, 3154, 3187, 3199
Zero-point energy: 77.4 kcal/mol
Entropy at 298.15 K (vibrations below 60 cm^-1 counted as 60): 438.3 J/(mol K)
Rotational constants (GHz): 2.159, 0.646, 0.572

**C=C(CO/C=C/C(C)C)OC(F)(F)F, C9H13F3O2**

Harmonic vibrations (cm^-1): 20, 27, 40, 63, 102, 122, 151, 175, 229, 245, 263, 272, 310, 342, 386, 394, 423, 453, 469, 485, 538, 601, 621, 656, 706, 746, 828, 872, 874, 878, 920, 930, 958, 973, 974, 1000, 1022, 1066, 1139, 1161, 1209, 1219, 1223, 1252, 1266, 1295, 1305, 1311, 1344, 1350, 1393, 1401, 1420, 1423, 1445, 1493, 1496, 1500, 1509, 1516, 1709, 1732, 3028, 3028, 3031, 3038, 3099, 3101, 3105, 3116, 3118, 3161, 3194, 3197, 3293
Zero-point energy: 134.0 kcal/mol
Entropy at 298.15 K (vibrations below 60 cm^-1 counted as 60): 513.0 J/(mol K)
Rotational constants (GHz): 1.117, 0.307, 0.278

**C=C(CO/C=C\C(C)C)OC(F)(F)F, C9H13F3O2**

Harmonic vibrations (cm^-1): 20, 21, 32, 43, 78, 118, 131, 193, 219, 232, 243, 259, 329, 370, 388, 398, 417, 441, 483, 558, 584, 618, 634, 695, 728, 746, 788, 837, 848, 884, 933, 939, 941, 952, 975, 981, 1012, 1066, 1126, 1140, 1185, 1200, 1215, 1252, 1255, 1300, 1306, 1332, 1342, 1358, 1397, 1400, 1417, 1439, 1462, 1492, 1494, 1497, 1509, 1517, 1718, 1721, 3027, 3029, 3039, 3066, 3098, 3106, 3117, 3120, 3120, 3137, 3166, 3187, 3284
Zero-point energy: 134.0 kcal/mol
Entropy at 298.15 K (vibrations below 60 cm^-1 counted as 60): 514.2 J/(mol K)
Rotational constants (GHz): 0.959, 0.439, 0.349

**O=Cc1ccc(CO)o1, C6H6O3**

Harmonic vibrations (cm^-1): 58, 119, 135, 174, 263, 311, 356, 427, 505, 628, 644, 731, 792, 816, 880, 950, 990, 1002, 1008, 1037, 1068, 1192, 1224, 1270, 1309, 1374, 1392, 1420, 1434, 1502, 1573, 1634, 1748, 2954, 3032, 3130, 3257, 3272, 3835
Zero-point energy: 70.7 kcal/mol
Entropy at 298.15 K (vibrations below 60 cm^-1 counted as 60): 378.1 J/(mol K)
Rotational constants (GHz): 3.161, 1.114, 0.859

**C[C@@](CNO)(CC(F)F)[C@@H]1[C@H]([N+](=O)[O-])[C@@H]1C(F)(F)F, C9H13F5N2O3**

Harmonic vibrations (cm^-1): 32, 49, 56, 65, 75, 85, 108, 113, 125, 145, 164, 192, 223, 248, 251, 280, 303, 308, 323, 346, 356, 396, 438, 459, 506, 514, 539, 562, 567, 590, 631, 664, 731, 745, 788, 803, 855, 863, 888, 910, 959, 988, 1000, 1022, 1042, 1070, 1090, 1099, 1111, 1117, 1153, 1164, 1175, 1187, 1197, 1213, 1239, 1272, 1293, 1298, 1324, 1366, 1381, 1388, 1393, 1410, 1410, 1423, 1442, 1451, 1476, 1480, 1489, 1518, 1533, 1537, 1610, 3044, 3057, 3060, 3092, 3113, 3131, 3133, 3171, 3178, 3184, 3201, 3490, 3834
Zero-point energy: 150.5 kcal/mol
Entropy at 298.15 K (vibrations below 60 cm^-1 counted as 60): 594.4 J/(mol K)
Rotational constants (GHz): 0.501, 0.267, 0.209

**CC(C)(C)/C=C\CCN, C8H17N**

Harmonic vibrations (cm^-1): 61, 76, 131, 163, 215, 222, 257, 266, 297, 299, 328, 375, 382, 404, 432, 547, 647, 737, 748, 838, 884, 901, 933, 949, 952, 962, 992, 1007, 1053, 1058, 1108, 1127, 1169, 1214, 1248, 1256, 1273, 1324, 1334, 1352, 1400, 1403, 1424, 1426, 1449, 1479, 1489, 1492, 1492, 1510, 1512, 1522, 1526, 1655, 1699, 2972, 3024, 3028, 3032, 3035, 3076, 3096, 3100, 3103, 3106, 3108, 3123, 3131, 3135, 3142, 3497, 3586
Zero-point energy: 150.5 kcal/mol
Entropy at 298.15 K (vibrations below 60 cm^-1 counted as 60): 427.9 J/(mol K)
Rotational constants (GHz): 2.761, 0.888, 0.833